Geometry (computed, gas phase, Å, at the energy minimum)

44
C18H20N5P
H 1.0526 -4.3676 2.1289
H 3.0673 -2.8983 4.2903
C -0.1152 0.4229 -1.1612
H -2.6762 -0.2786 0.8416
N 1.4145 0.1151 1.8135
C -2.8439 1.3610 -2.1447
H 0.5445 0.0142 1.2966
C 0.6832 -0.1858 -3.3544
H 0.6426 -0.8371 -4.2159
H 0.0786 2.2094 0.7862
P 0.9411 -2.2196 3.2647
H 2.6628 2.9870 1.1280
H -5.8130 1.1033 -3.7421
C 0.9332 2.3606 0.1202
C -5.0250 0.9319 -3.0239
H 2.5422 -3.4309 1.8417
C 1.8755 -0.7510 2.8021
H -1.8959 1.8762 -2.1713
C 1.5868 0.8746 -3.3166
H 1.9620 -2.1540 5.4674
H 2.3653 2.4913 -2.1434
N -0.9019 0.1242 -0.0241
H -0.8589 -1.2403 -2.2901
C -2.1756 0.0702 -0.0576
C -3.8252 1.6269 -3.0887
C -3.1119 0.4129 -1.1567
N 3.2916 1.0151 2.5909
H 1.0444 -3.0305 0.9782
C -0.1618 -0.4134 -2.2810
H 3.6776 -0.5132 4.0405
C -5.2026 0.0119 -1.9965
H 1.6810 -3.8084 4.9206
C 2.0280 -2.8234 4.6115
H -3.6533 2.3621 -3.8616
C 1.6455 1.6845 -2.1928
C 0.8088 1.4687 -1.0969
C 2.3048 1.1328 1.7319
N 2.1960 2.1559 0.8083
H -6.1285 -0.5407 -1.9063
C 3.0258 -0.1625 3.2593
H 0.9084 3.3999 -0.2044
H 2.2487 1.0558 -4.1509
C 1.4568 -3.3755 1.9261
N -4.2809 -0.2373 -1.0674
SMILES: CP(C)c1cnc(NCc2ccccc2/N=C\c2ccccn2)[nH]1

27
C12H13NO
C -0.9406 3.4285 0.4583
H 0.7648 -2.7357 0.2699
H -0.5906 1.8489 -0.9194
C 0.6082 -2.7316 -1.8278
O 1.3550 -5.9443 -3.5562
N -1.3662 5.1353 2.1302
C -0.5965 2.1306 0.1245
H -0.0295 0.9137 3.2194
H 1.5334 -6.4106 -2.7353
H 0.3798 -2.1371 -2.7072
C 0.1670 -0.7688 -0.4091
C -0.9601 3.8428 1.7941
H 0.3500 -0.8040 1.6696
C -0.6286 2.9164 2.7819
C 0.1055 -0.1910 0.8069
C -0.2600 1.1895 1.1065
H -1.0201 5.4611 3.0169
C -0.2854 1.6172 2.4373
H -0.6439 3.2145 3.8224
H 0.8160 -4.0934 -4.1654
C 0.9700 -4.1121 -2.0457
H -1.2024 4.1335 -0.3205
C 1.0302 -4.6573 -3.2688
H -0.0689 -0.1941 -1.2983
H 1.1955 -4.7224 -1.1765
C 0.5359 -2.1476 -0.6137
H -1.2183 5.8180 1.4061
SMILES: Nc1ccc(/C=C/C=C/C=C/O)cc1

27
C12H13NO
H 3.3718 3.7584 -4.6535
H -0.7504 -3.7373 3.2338
H -3.8604 -2.1361 4.0761
C 2.5410 3.4865 -4.0213
C -0.9962 -2.8427 2.6764
H 0.5939 2.5436 -2.3095
C 0.5447 0.4476 -0.6695
H -3.4918 -0.5998 2.2511
C -0.0800 -2.3094 1.7818
C -2.5306 -1.0812 2.1240
C -0.3593 -1.1578 1.0399
H 3.4912 1.8286 -3.2352
H 0.7863 4.0919 -3.5900
C 0.6466 -0.6411 0.1189
C 2.5805 2.4112 -3.2176
H -1.8718 0.3364 0.6843
C 1.6004 0.8859 -1.5462
H -2.8094 -3.3725 4.4406
H 1.5732 -1.2061 0.0791
H 2.5123 0.2968 -1.5571
C 1.5193 1.9741 -2.3420
C -1.6102 -0.5570 1.2342
H 0.8786 -2.7964 1.6554
C -2.2366 -2.2331 2.8617
O 1.5091 4.3585 -4.1632
H -0.3623 1.0427 -0.6642
N -3.1899 -2.7920 3.7123
SMILES: Nc1ccc(/C=C/C=C/C=C\O)cc1

23
C9H9F3N2
C -1.1186 -0.3694 -1.0912
N -3.5020 -1.7913 1.3583
H -1.6188 -0.5093 2.7273
F 3.1654 2.6288 -0.9515
H 0.3313 0.6646 1.7808
C -2.4233 -1.0785 0.8193
H -2.9389 -1.4911 -1.2229
C 1.7596 0.3031 -1.7713
C -0.3813 0.1832 1.1240
F 2.9465 2.1616 1.1402
H 2.1113 0.9329 -2.5742
F 4.4498 1.1592 -0.0344
H -3.7861 -1.4685 2.2685
C -2.2251 -1.0198 -0.5597
N 0.9083 0.9631 -0.7906
C -1.4850 -0.4691 1.6540
C -0.1867 0.2332 -0.2535
C 2.2315 0.5412 -0.3876
H -4.2949 -1.8535 0.7414
H 2.3164 -0.3108 0.2760
H 1.5261 -0.7232 -2.0245
H -0.9836 -0.3228 -2.1634
C 3.1981 1.6366 -0.0653
SMILES: Nc1ccc(N2C[C@H]2C(F)(F)F)cc1